Reaction energies, computed (isolated molecules, 298.15 K, ±3 kJ/mol)

{"reaction": "OCc1cc(O)ccn1 + chlorine (ClCl) -> OCc1cc(O)cc(Cl)n1 + hydrogen chloride (Cl)", "reaction_enthalpy_kj_per_mol": -126.1, "gibbs_energy_of_reaction_kj_per_mol": -124.2}
{"reaction": "OCc1cc(S)ccn1 -> O=Cc1cc(S)ccn1 + hydrogen ([H][H])", "reaction_enthalpy_kj_per_mol": 73.3, "gibbs_energy_of_reaction_kj_per_mol": 37.5}
{"reaction": "OCc1ccnc(C2CC2)c1 + chlorine (ClCl) -> OC(Cl)c1ccnc(C2CC2)c1 + hydrogen chloride (Cl)", "reaction_enthalpy_kj_per_mol": -135.3, "gibbs_energy_of_reaction_kj_per_mol": -131.3}